**Geometry, computed (gas phase, Å, at the energy minimum)**

18
C6H7F3O2
C 0.905 -0.046 -1.853
H -2.381 -0.010 2.079
H 2.559 0.454 -0.467
H -2.738 1.739 2.150
C -2.521 0.899 1.501
C 1.640 -0.104 -0.555
H 0.565 1.807 -0.653
H -3.322 0.747 0.784
O -1.453 -0.726 -0.251
F 1.326 -1.118 1.545
C 0.392 0.743 -0.684
H 0.315 -0.914 -2.107
H 1.362 0.487 -2.670
O -1.306 1.243 0.822
F 2.941 -1.824 0.305
F 0.910 -2.333 -0.182
C 1.684 -1.354 0.273
C -0.877 0.309 -0.039
SMILES: COC(=O)[C@@H]1C[C@@H]1C(F)(F)F

19
C6H9NO3
C 2.611 -0.351 -2.378
H 0.488 -1.427 1.805
H 1.910 -0.778 -3.090
C 0.131 -0.412 1.734
H -1.359 -1.008 0.220
H 3.227 -1.145 -1.964
N -3.239 0.713 0.730
C 0.399 0.307 0.446
O -1.634 1.895 1.794
O 0.939 -1.636 -0.827
C -1.966 0.911 1.161
H -3.939 1.379 0.997
H 0.148 0.196 2.625
C -1.001 -0.163 0.790
H 0.574 1.370 0.492
C 1.087 -0.455 -0.619
O 1.907 0.328 -1.332
H -3.511 -0.131 0.266
H 3.227 0.406 -2.851
SMILES: COC(=O)[C@@H]1C[C@H]1C(N)=O

21
C7H10O4
O 1.059 0.955 -1.747
H -2.292 -0.899 -0.792
C 1.243 2.373 -1.758
C -0.488 -1.617 0.242
C -0.756 -0.831 1.494
C -0.107 -0.933 -1.056
C -1.459 -1.580 -0.889
H -1.426 0.005 1.292
C -0.028 0.542 -1.082
H -1.241 -1.455 2.244
H 0.631 -1.435 -1.659
O 0.257 0.234 3.337
H 1.087 0.627 3.635
H 1.377 2.739 -0.744
O -0.823 1.298 -0.572
H 0.038 -2.548 0.397
C 0.489 -0.241 2.096
H 2.135 2.546 -2.348
H 0.383 2.865 -2.205
O 1.566 -0.164 1.565
H -1.646 -2.483 -1.449
SMILES: COC(=O)[C@@H]1C[C@@H]1CC(=O)O

18
C6H9FO2
C -1.373 0.922 0.608
H -0.979 -1.139 1.317
H -1.283 2.961 -0.013
H -0.185 1.873 -0.902
C 0.448 -0.697 -0.253
C -0.826 -0.488 0.471
H -1.840 0.100 -1.382
C 2.552 -1.694 -0.174
C -0.627 2.094 0.066
H 3.068 -0.750 -0.328
O 1.285 -1.468 0.455
H -2.983 -0.455 -0.061
H -1.876 1.104 1.548
O 0.719 -0.241 -1.339
H 2.414 -2.186 -1.133
F 0.404 2.436 0.937
H 3.105 -2.328 0.508
C -2.022 -0.044 -0.327
SMILES: COC(=O)[C@@H]1C[C@@H]1CF

15
C5H7FO2
H -1.634 0.677 1.592
H 2.859 1.122 -1.892
H 0.710 -1.261 1.090
C -1.493 -1.357 0.708
C 1.791 1.224 -1.742
H -1.521 -2.371 1.074
C -0.120 -0.694 0.702
H -2.153 -1.105 -0.108
H 1.248 0.979 -2.652
O -0.680 0.956 -0.914
O 1.459 0.296 -0.702
F -0.979 -0.671 2.979
C 0.159 0.269 -0.382
C -1.184 -0.300 1.684
H 1.538 2.235 -1.438
SMILES: COC(=O)[C@@H]1C[C@H]1F

19
C6H10O3
C -0.948 -0.959 -1.154
O -0.676 1.131 1.135
O -1.199 -1.642 0.017
H -2.419 0.542 -0.630
H -2.092 0.430 -2.438
C 0.064 1.001 0.193
H 0.398 0.641 -1.920
H 0.743 -1.588 0.748
C -0.044 -2.304 0.496
H 1.209 2.826 1.685
H 1.663 1.217 2.265
H -0.337 -2.848 1.388
H 0.342 -3.005 -0.248
C 1.788 1.934 1.458
H 2.835 2.181 1.322
C -1.760 0.240 -1.430
H -0.637 -1.584 -1.985
O 1.362 1.367 0.216
C -0.290 0.420 -1.119
SMILES: COC(=O)[C@@H]1C[C@@H]1OC